# Computed isomers (isolated molecules, 298.15 K, from a machine-learned potential, ±0.4 kcal/mol)

## C6H11BO3

| isomer | enthalpy above the lowest of these (kcal/mol) |
| --- | --- |
| CO/C=C/[C@H]1C[C@H]1B(O)O | 28.7 |
| CO/C(=C/B(O)O)C1CC1 | 23.0 |
| C=C(C)CO/C=C\B(O)O | 15.4 |
| C=C[C@H](C)O/C=C\B(O)O | 15.2 |
| CC(C)C(=C=O)CB(O)O | 4.3 |
| C=C(C)C/C(O)=C/B(O)O | 0.0 |

## C15H24N2O3

| isomer | enthalpy above the lowest of these (kcal/mol) |
| --- | --- |
| COC(=O)N1CC[C@]2(/C=N\O)CCC[C@H]3CCCC[C@]312 | 24.9 |
| COC(=O)N1CC[C@]2(/C=N/O)CCC[C@@H]3CCCC[C@]312 | 5.1 |
| COC(=O)N1CC[C@]2(/C=N/O)CCC[C@H]3CCCC[C@@]312 | 2.3 |
| COC(=O)N1CC[C@]2(/C=N/O)CCC[C@@H]3CCCC[C@@]312 | 0.0 |